Calculated electron affinities of radicals (isolated molecules, 298.15 K, from a machine-learned potential, ±2 kJ/mol)

radical: anion | electron affinity (kJ/mol)
[CH2]S(=O)(=O)c1coc(S(C)(=O)=O)n1: [CH2-]S(=O)(=O)c1coc(S(C)(=O)=O)n1 | 280.1
[CH2]S(=O)(=O)c1nc(S(C)(=O)=O)co1: [CH2-]S(=O)(=O)c1nc(S(C)(=O)=O)co1 | 306.6